# Bonds broken and formed (calculated, gas phase, 298.15 K, bond dissociation enthalpies in kJ/mol, ±3 kJ/mol)

Fc1cnc(Cc2ccccc2)nc1 + hydrogen chloride (Cl) -> Fc1cnc(C(Cl)c2ccccc2)nc1 + hydrogen ([H][H]); broken C-H in Fc1cnc(Cc2ccccc2)nc1 345.3, Cl-H in hydrogen chloride (Cl) 431.1; formed C-Cl in Fc1cnc(C(Cl)c2ccccc2)nc1 266.5, H-H in hydrogen ([H][H]) 435.4; ΔH 776.4 - 701.9 = 74.5 kJ/mol